**Effects of one substituent, calculated (isolated molecules, 298.15 K, machine-learned potential, ±2 kJ/mol)**

Bond dissociation enthalpy

substituent: molecule; product; bond dissociation enthalpy (kJ/mol)
- amino: CC(=O)Nc1cccc2ccc(N)cc12; CC(=O)Nc1cc[c]c2ccc(N)cc12 + [H]; 472.9
- hydroxy: CC(=O)Nc1cccc2ccc(O)cc12; CC(=O)Nc1cc[c]c2ccc(O)cc12 + [H]; 474.4
- hydroxymethyl: CC(=O)Nc1cccc2ccc(CO)cc12; CC(=O)Nc1cc[c]c2ccc(CO)cc12 + [H]; 475.5
- H: CC(=O)Nc1cccc2ccccc12; CC(=O)Nc1cc[c]c2ccccc12 + [H]; 475.6
- vinyl: C=Cc1ccc2cccc(NC(C)=O)c2c1; C=Cc1ccc2[c]ccc(NC(C)=O)c2c1 + [H]; 476.0
- carbamoyl: CC(=O)Nc1cccc2ccc(C(N)=O)cc12; CC(=O)Nc1cc[c]c2ccc(C(N)=O)cc12 + [H]; 476.5
- carboxy: CC(=O)Nc1cccc2ccc(C(=O)O)cc12; CC(=O)Nc1cc[c]c2ccc(C(=O)O)cc12 + [H]; 476.9
- nitro: CC(=O)Nc1cccc2ccc([N+](=O)[O-])cc12; CC(=O)Nc1cc[c]c2ccc([N+](=O)[O-])cc12 + [H]; 477.8

Deprotonation enthalpy

substituent: molecule; product; deprotonation enthalpy (kJ/mol)
- nitro: O=Cc1cccc(OC[N+](=O)[O-])c1; O=Cc1cccc(O[CH-][N+](=O)[O-])c1; 1439.9
- formyl: O=CCOc1cccc(C=O)c1; O=C[CH-]Oc1cccc(C=O)c1; 1456.0
- acetyl: CC(=O)COc1cccc(C=O)c1; CC(=O)[CH-]Oc1cccc(C=O)c1; 1470.5
- methylsulfonyl: CS(=O)(=O)COc1cccc(C=O)c1; CS(=O)(=O)[CH-]Oc1cccc(C=O)c1; 1479.4
- carboxy: O=Cc1cccc(OCC(=O)O)c1; O=Cc1cccc(O[CH-]C(=O)O)c1; 1482.7
- cyano: N#CCOc1cccc(C=O)c1; N#C[CH-]Oc1cccc(C=O)c1; 1495.9
- methoxycarbonyl: COC(=O)COc1cccc(C=O)c1; COC(=O)[CH-]Oc1cccc(C=O)c1; 1497.0
- carbamoyl: NC(=O)COc1cccc(C=O)c1; NC(=O)[CH-]Oc1cccc(C=O)c1; 1519.4

substituent: molecule; product; deprotonation enthalpy (kJ/mol)
- chloro: NC(Cl)C(=O)NCCl; NC(Cl)C(=O)[N-]CCl; 1414.8
- ethynyl: C#CCNC(=O)C(N)Cl; C#CC[N-]C(=O)C(N)Cl; 1437.3
- acetoxy: CC(=O)OCNC(=O)C(N)Cl; CC(=O)OC[N-]C(=O)C(N)Cl; 1438.5
- phenyl: NC(Cl)C(=O)NCc1ccccc1; NC(Cl)C(=O)[N-]Cc1ccccc1; 1443.6
- vinyl: C=CCNC(=O)C(N)Cl; C=CC[N-]C(=O)C(N)Cl; 1450.1
- benzyl: NC(Cl)C(=O)NCCc1ccccc1; NC(Cl)C(=O)[N-]CCc1ccccc1; 1450.8
- isopropyl: CC(C)CNC(=O)C(N)Cl; CC(C)C[N-]C(=O)C(N)Cl; 1458.8
- methyl: CCNC(=O)C(N)Cl; CC[N-]C(=O)C(N)Cl; 1460.2